Geometry and vibrations (computed, gas phase, Å, at the energy minimum)

CC(=O)O[C@@H](Cc1ccncc1)C(F)F, C10H11F2NO2:

Frequencies (harmonic, cm-1): 22, 35, 45, 59, 71, 87, 104, 161, 186, 230, 261, 338, 354, 384, 410, 486, 512, 561, 585, 608, 666, 678, 714, 757, 816, 854, 874, 886, 936, 972, 981, 1004, 1009, 1015, 1072, 1074, 1092, 1108, 1118, 1131, 1180, 1234, 1238, 1248, 1271, 1283, 1315, 1358, 1372, 1394, 1413, 1419, 1432, 1447, 1480, 1487, 1491, 1533, 1613, 1650, 1807, 3067, 3070, 3094, 3125, 3127, 3142, 3170, 3172, 3185, 3187, 3195
Zero-point energy: 5.484 eV
Entropy at 298.15 K (vibrations below 60 cm^-1 counted as 60): 511.2 J/(mol K)
Rotational constants (GHz): 0.823, 0.397, 0.320

26
C10H11F2NO2
C 1.236 -0.578 0.248
O 0.730 -0.431 2.850
H -0.680 1.801 -1.542
H 1.259 -1.320 -1.744
C 0.201 1.918 2.738
H -3.431 -2.217 -1.537
C 0.623 0.582 2.212
F 3.456 0.099 -0.186
C -1.418 -1.483 -1.402
H -0.019 1.837 3.795
C -0.615 -0.346 -1.402
H 2.996 -0.833 1.512
H 0.692 -1.396 0.719
O 0.886 0.653 0.885
C -2.636 0.920 -1.659
C -1.252 0.883 -1.535
H -0.675 2.264 2.193
C -2.793 -1.343 -1.531
H 0.999 2.640 2.574
N -3.412 -0.166 -1.657
C 2.715 -0.834 0.461
C 0.873 -0.445 -1.221
F 3.028 -2.043 -0.073
H -3.147 1.868 -1.765
H 1.367 0.436 -1.626
H -0.981 -2.469 -1.308

CC(=O)O[C@@H](Cl)CB(O)O, C4H8BClO4:

Frequencies (harmonic, cm-1): 50, 67, 81, 95, 107, 167, 212, 243, 313, 358, 432, 457, 498, 511, 600, 603, 644, 738, 773, 816, 851, 950, 982, 1035, 1047, 1075, 1104, 1118, 1206, 1235, 1288, 1323, 1386, 1397, 1418, 1444, 1454, 1478, 1487, 1780, 3053, 3068, 3100, 3142, 3146, 3187, 3731, 3854
Zero-point energy: 3.664 eV
Entropy at 298.15 K (vibrations below 60 cm^-1 counted as 60): 443.4 J/(mol K)
Rotational constants (GHz): 1.161, 0.899, 0.574

18
C4H8BClO4
H -0.190 -2.857 -1.147
H 0.514 -2.285 -2.690
C -1.169 0.676 0.211
H -1.244 -2.301 -2.440
H -0.725 0.112 2.213
O 1.808 1.000 2.599
C -0.436 0.891 1.505
C -0.277 -2.145 -1.963
H 1.383 0.980 -0.562
H -0.782 1.832 1.939
C -0.232 -0.748 -1.436
O 1.874 1.053 0.266
H 2.755 1.080 2.471
B 1.147 0.972 1.408
H -0.909 1.400 -0.554
Cl -2.936 0.804 0.426
O 0.349 0.176 -1.955
O -0.930 -0.639 -0.290

CC(=O)O[C@@H](Cl)CCN, C5H10ClNO2:

Frequencies (harmonic, cm-1): 53, 63, 82, 109, 148, 197, 217, 284, 309, 363, 422, 469, 499, 600, 630, 797, 832, 886, 912, 937, 977, 1039, 1072, 1091, 1100, 1140, 1188, 1240, 1274, 1312, 1356, 1372, 1405, 1416, 1425, 1473, 1479, 1486, 1514, 1676, 1799, 2987, 3061, 3068, 3089, 3121, 3143, 3157, 3185, 3505, 3594
Zero-point energy: 4.250 eV
Entropy at 298.15 K (vibrations below 60 cm^-1 counted as 60): 428.3 J/(mol K)
Rotational constants (GHz): 1.357, 1.188, 0.745

19
C5H10ClNO2
C -1.598 -0.211 0.290
H -3.414 -0.660 -0.710
Cl 0.559 -2.937 -0.895
N 1.728 0.879 1.354
C 1.556 0.958 -0.094
H 0.441 -1.397 0.858
H 2.391 1.522 -0.508
H 2.014 1.775 1.722
H 0.640 1.480 -0.397
O -0.802 -0.762 -0.655
H 2.514 -0.926 -0.459
H -2.718 0.894 -1.139
H 0.847 0.650 1.799
H 1.508 -0.365 -1.805
C 0.445 -1.294 -0.221
O -1.280 -0.078 1.443
H -3.509 0.693 0.446
C 1.579 -0.432 -0.718
C -2.902 0.212 -0.311

CC(=O)O[C@@H](Cl)C[S@@](C)=O, C5H9ClO3S:

Frequencies (harmonic, cm-1): 40, 51, 62, 90, 94, 118, 196, 212, 233, 274, 348, 355, 385, 460, 499, 597, 660, 697, 705, 725, 901, 914, 950, 979, 1008, 1072, 1080, 1098, 1121, 1179, 1241, 1256, 1330, 1334, 1379, 1413, 1441, 1455, 1476, 1480, 1487, 1834, 3043, 3052, 3068, 3126, 3144, 3144, 3150, 3159, 3186
Zero-point energy: 3.862 eV
Entropy at 298.15 K (vibrations below 60 cm^-1 counted as 60): 466.3 J/(mol K)
Rotational constants (GHz): 1.827, 0.497, 0.463

19
C5H9ClO3S
Cl 2.082 0.966 -0.937
H -1.740 1.612 2.688
H -1.062 0.278 0.829
S 0.517 1.670 1.922
C -1.013 2.403 2.511
C -0.131 -2.506 -2.714
H -0.125 -1.843 -3.577
H 0.300 -3.464 -2.977
O 0.087 -0.715 -1.208
H -0.587 1.657 -0.217
C -0.232 0.889 0.470
H -1.377 3.123 1.780
H -0.776 2.909 3.443
H -1.164 -2.627 -2.396
O 0.845 0.555 2.841
C 0.775 -0.009 -0.206
C 0.670 -1.888 -1.613
H 1.256 -0.691 0.488
O 1.674 -2.319 -1.128

CC(=O)O[C@@H](Cl)C[S@](C)=O, C5H9ClO3S:

Frequencies (harmonic, cm-1): 33, 57, 62, 87, 104, 131, 189, 213, 237, 253, 347, 358, 394, 455, 480, 598, 655, 695, 710, 794, 838, 930, 948, 980, 1001, 1052, 1073, 1116, 1132, 1187, 1239, 1261, 1319, 1335, 1391, 1415, 1440, 1455, 1476, 1480, 1487, 1835, 3043, 3063, 3067, 3134, 3143, 3149, 3152, 3160, 3186
Zero-point energy: 3.864 eV
Entropy at 298.15 K (vibrations below 60 cm^-1 counted as 60): 465.6 J/(mol K)
Rotational constants (GHz): 1.320, 0.625, 0.492

19
C5H9ClO3S
H -1.534 -2.840 -2.003
H -1.870 -1.185 -2.494
Cl 0.334 -2.071 1.986
C -2.135 -1.961 -1.780
S 0.644 1.680 -0.167
C -1.833 -1.497 -0.392
C 2.196 2.539 0.111
H -0.920 -0.160 1.480
C 1.105 0.207 0.787
H 1.889 -0.330 0.253
C -0.109 -0.668 0.969
H 2.114 3.502 -0.385
H 1.463 0.539 1.761
H 2.335 2.677 1.182
O -2.589 -1.462 0.534
O -0.522 -1.104 -0.300
H -3.189 -2.202 -1.855
O -0.390 2.373 0.637
H 3.012 1.964 -0.324

CC(=O)O[C@@H](Cl)Cc1ccccc1, C10H11ClO2:

Frequencies (harmonic, cm-1): 26, 37, 49, 74, 93, 106, 187, 204, 254, 348, 361, 411, 424, 462, 518, 577, 601, 628, 653, 710, 749, 792, 850, 857, 860, 931, 959, 988, 1006, 1007, 1019, 1050, 1053, 1073, 1105, 1126, 1173, 1200, 1215, 1231, 1252, 1286, 1334, 1358, 1364, 1385, 1413, 1480, 1484, 1486, 1489, 1534, 1634, 1655, 1825, 3066, 3068, 3119, 3139, 3142, 3168, 3178, 3185, 3189, 3197, 3209
Zero-point energy: 5.183 eV
Entropy at 298.15 K (vibrations below 60 cm^-1 counted as 60): 476.4 J/(mol K)
Rotational constants (GHz): 1.049, 0.448, 0.368

24
C10H11ClO2
O 0.702 3.119 -0.338
C 1.478 2.047 -2.353
H -2.343 -0.320 -0.769
H 0.818 -1.794 3.470
C -0.808 -0.889 0.629
H -1.007 -0.330 2.691
Cl -2.655 2.550 -0.555
C -1.335 1.428 -0.105
C -0.103 -1.683 -0.275
H 2.060 -3.196 1.851
H 1.460 -3.125 -0.549
C -0.464 -0.938 1.979
H -2.677 0.134 0.901
H 1.879 1.036 -2.317
C 0.565 -1.764 2.419
H 2.282 2.773 -2.338
C 0.925 -2.511 0.162
H 0.900 2.144 -3.269
C -1.890 0.043 0.153
H -0.362 -1.647 -1.325
O -0.416 1.341 -1.165
C 0.584 2.269 -1.175
H -0.856 1.865 0.767
C 1.262 -2.552 1.511